## Tautomeric equilibria (calculated, isolated molecules, 298.15 K, ±1 to 2 kJ/mol)

| tautomer A | tautomer B | ΔH (A to B) (kJ/mol) | ΔG (A to B) (kJ/mol) | B at equilibrium (%) |
| --- | --- | --- | --- | --- |
| N=CCC[SiH3] | NC=CC[SiH3] | 3 | 3 | 25 |
| CC#CCCCC=C(C)O | CC#CCCCCC(C)=O | -40 | -44 | >99 |
| C=C(O)CCCCC#CC | CC#CCCCCC(C)=O | -49 | -54 | >99 |
| C=C(S)OCCc1ccccc1 | CC(=S)OCCc1ccccc1 | -62 | -63 | >99 |